Conformers (computed, isolated molecules, atoms numbered as in the SMILES, hydrogens last, ±0.4 kJ/mol)

N#Cc1cocc1Cc1ccccc1

conformer: shape | energy above the lowest (kJ/mol)
1: C6-C7-C8-C9 -1°; C7-C8-C9-C10 85° | 0.00
2: C6-C7-C8-C9 106°; C7-C8-C9-C10 104° | 1.32
3: C6-C7-C8-C9 -103°; C7-C8-C9-C10 -96° | 1.46

NC(=O)c1cocc1Br

1: H10-N1-C2-O3 180°; N1-C2-C4-C5 180° | 0.00
2: H10-N1-C2-O3 157°; N1-C2-C4-C5 -29° | 11.96

NC(=O)c1cocc1C(=O)O

1: H12-N1-C2-O3 0°; N1-C2-C4-C5 -180°; C7-C8-C9-O10 -180°; C8-C9-O11-H16 -180°; hydrogen bond N1-H···O10 1.86 Å | 0.00
2: H12-N1-C2-O3 -1°; N1-C2-C4-C5 0°; C7-C8-C9-O10 0°; C8-C9-O11-H16 0°; hydrogen bond O11-H···O3 1.64 Å | 8.82
3: H12-N1-C2-O3 -179°; N1-C2-C4-C5 180°; C7-C8-C9-O10 0°; C8-C9-O11-H16 -180° | 16.88
4: H12-N1-C2-O3 -174°; N1-C2-C4-C5 -173°; C7-C8-C9-O10 155°; C8-C9-O11-H16 -12°; hydrogen bond N1-H···O10 1.87 Å | 26.72
5: H12-N1-C2-O3 -9°; N1-C2-C4-C5 45°; C7-C8-C9-O10 23°; C8-C9-O11-H16 -179° | 30.14

NC(=O)c1cocc1C1CC1

1: H12-N1-C2-O3 9°; N1-C2-C4-C5 174°; C7-C8-C9-C10 -30° | 0.00
2: H12-N1-C2-O3 -157°; N1-C2-C4-C5 24°; C7-C8-C9-C10 -88° | 5.96
3: H12-N1-C2-O3 8°; N1-C2-C4-C5 -30°; C7-C8-C9-C10 152° | 9.72
4: H12-N1-C2-O3 -156°; N1-C2-C4-C5 -139°; C7-C8-C9-C10 -154° | 24.91

NC(=O)c1cocc1Cl

1: H10-N1-C2-O3 -1°; N1-C2-C4-C5 179° | 0.00
2: H10-N1-C2-O3 9°; N1-C2-C4-C5 -29° | 13.44

NC(=O)c1cocc1N

1: H10-N1-C2-O3 -10°; N1-C2-C4-C5 16°; C7-C8-N9-H14 160°; hydrogen bond N9-H···O3 2.14 Å | 0.00
2: H10-N1-C2-O3 -10°; N1-C2-C4-C5 -169°; C7-C8-N9-H14 -116° | 3.08